# Electron affinities of radicals (calculated, gas phase, 298.15 K, ±2 kJ/mol)

radical	anion	electron affinity (kJ/mol)
CCOC1CC1[NH]	CCOC1CC1[NH-]	77
CCOC1CCC([O])N1	CCOC1CCC([O-])N1	203
CCOC1CCC(O)[N]1	CCOC1CCC(O)[N-]1	179